**Calculated conformers (gas phase, atoms numbered as in the SMILES, hydrogens last, machine-learned potential, ±0.4 kJ/mol)**

C#CC[C@@H]1CC[C@@H]([N+](=O)[O-])C1

| conformer | shape | relative energy (kJ/mol) |
| --- | --- | --- |
| 1 | C2-C3-C4-C5 57°; C6-C7-N8-O9 93° | 0.00 |
| 2 | C2-C3-C4-C5 58°; C6-C7-N8-O9 66° | 0.78 |
| 3 | C2-C3-C4-C5 -62°; C6-C7-N8-O9 -107° | 3.06 |
| 4 | C2-C3-C4-C5 179°; C6-C7-N8-O9 64° | 3.28 |

C#CC[C@@H]1CC[C@H]([N+](=O)[O-])C1

| conformer | shape | relative energy (kJ/mol) |
| --- | --- | --- |
| 1 | C2-C3-C4-C5 180°; C6-C7-N8-O9 126° | 0.00 |
| 2 | C2-C3-C4-C5 -63°; C6-C7-N8-O9 130° | 0.43 |
| 3 | C2-C3-C4-C5 59°; C6-C7-N8-O9 -44° | 0.60 |
| 4 | C2-C3-C4-C5 59°; C6-C7-N8-O9 -158° | 6.82 |

NC(=O)[C@@H](Br)CC[N+](=O)[O-]

| conformer | shape | relative energy (kJ/mol) |
| --- | --- | --- |
| 1 | H11-N1-C2-O3 167°; N1-C2-C4-Br5 72°; C2-C4-C6-C7 65°; C4-C6-C7-N8 63°; C6-C7-N8-O9 -85° | 0.00 |
| 2 | H11-N1-C2-O3 10°; N1-C2-C4-Br5 67°; C2-C4-C6-C7 68°; C4-C6-C7-N8 66°; C6-C7-N8-O9 89° | 0.03 |
| 3 | H11-N1-C2-O3 164°; N1-C2-C4-Br5 64°; C2-C4-C6-C7 175°; C4-C6-C7-N8 -64°; C6-C7-N8-O9 92° | 3.05 |
| 4 | H11-N1-C2-O3 -5°; N1-C2-C4-Br5 -27°; C2-C4-C6-C7 60°; C4-C6-C7-N8 176°; C6-C7-N8-O9 -95° | 5.13 |
| 5 | H11-N1-C2-O3 5°; N1-C2-C4-Br5 33°; C2-C4-C6-C7 -61°; C4-C6-C7-N8 -176°; C6-C7-N8-O9 -80° | 5.53 |